**Computed reaction enthalpies from bond strengths (isolated molecules, 298.15 K, bond dissociation enthalpies in kcal/mol, ±0.6 kcal/mol)**

CC(=O)COC(=O)COC(C)=O + Cl -> CCl + CC(=O)OCC(=O)OCC=O; broken C-C in CC(=O)COC(=O)COC(C)=O 86.2, Cl-H in Cl 103.0; formed C-Cl in CCl 83.6, C-H in CC(=O)OCC(=O)OCC=O 89.8; ΔH 189.2 - 173.4 = 15.8 kcal/mol